Isomers of C12H15ClO, calculated (isolated molecules, 298.15 K, ±0.03 eV):

isomer,relative enthalpy (eV)
Cl[C@H](CCC1CC1)Oc1ccccc1,1.215
OC[C@H](Cc1ccc(Cl)cc1)C1CC1,1.105
C=CC[C@H](Cl)CCOc1ccccc1,1.045
C=CCC[C@H](CO)c1ccc(Cl)cc1,0.888
CC[C@H](CC=O)Cc1ccc(Cl)cc1,0.299
CC(C)[C@H](C=O)Cc1ccc(Cl)cc1,0.282
CC(=O)CCCCc1ccc(Cl)cc1,0.031
CC(C)CC(=O)Cc1ccc(Cl)cc1,0.000